Proton affinities, calculated (gas phase, 298.15 K, machine-learned potential, ±2 kJ/mol)

COC(=O)CC=CNC(C)=O:

ion formed	atom	proton affinity (kJ/mol)
COC(=O)CC=CNC(C)=[OH+]	O	917

COC(=O)CC=CO:

ion formed	atom	proton affinity (kJ/mol)
COC(=[OH+])CC=CO	O	873
C[OH+]C(=O)CC=CO	O	801

COC(=O)CC=CO[N+](=O)[O-]:

ion formed	atom	proton affinity (kJ/mol)
COC(=[OH+])CC=CO[N+](=O)[O-]	O	836
C[OH+]C(=O)CC=CO[N+](=O)[O-]	O	755

COC(=O)CC=CS:

ion formed	atom	proton affinity (kJ/mol)
COC(=[OH+])CC=CS	O	842
C[OH+]C(=O)CC=CS	O	789
COC(=O)CC=C[SH2+]	S	782